Enthalpies of isomers of C5H9NO, computed (gas phase, 298.15 K, machine-learned potential, ±0.17 kcal/mol):

isomer: ΔH relative to the lowest isomer listed (kcal/mol)
- C=CC/N=C/CO: 0.0
- C=CC/N=C\CO: 7.4